Geometry, calculated (gas phase, Å, at the energy minimum):

25
C8H8F3NO4S
C 0.99 -0.75 -0.84
O -0.95 -2.07 2.78
H -1.19 1.03 2.26
O -0.00 0.97 0.18
H -0.08 0.79 -3.71
C 1.74 -1.59 -1.82
H 0.36 -2.24 0.73
F 1.50 -2.88 -1.59
C 0.74 0.59 -0.90
F 3.06 -1.41 -1.74
C -2.09 -0.45 4.13
C -1.27 -0.92 2.96
H -2.00 0.61 4.33
F 1.37 -1.33 -3.08
S 1.16 1.85 -2.04
C -0.20 -0.15 0.92
C 0.38 -1.24 0.35
O 1.04 3.09 -1.34
C -0.12 1.76 -3.24
H -1.79 -1.02 5.01
H -1.07 1.95 -2.76
H -3.14 -0.68 3.93
N -0.92 0.08 2.07
H 0.10 2.55 -3.96
O 2.39 1.46 -2.65
SMILES: CC(=O)Nc1cc(C(F)(F)F)c(S(C)(=O)=O)o1

19
C7H10BN
H -1.14 2.53 1.34
C 0.38 1.09 0.86
H 1.14 1.61 1.42
H -0.09 -1.66 -1.06
H 3.48 -1.67 -1.14
H -3.31 2.41 0.30
C -0.90 1.61 0.82
C 0.72 -0.10 0.19
H 2.95 0.02 0.88
C -1.91 0.95 0.10
H 1.93 -2.51 -0.99
C -0.30 -0.74 -0.53
B 2.16 -0.63 0.25
C -1.59 -0.23 -0.58
C 2.68 -1.93 -0.44
H -2.36 -0.75 -1.13
H -3.78 1.14 -0.68
N -3.20 1.44 0.09
H 3.15 -2.58 0.29
SMILES: CBc1ccc(N)cc1

22
C10H9FN2
H -0.18 1.48 -0.28
N 0.21 0.15 -3.12
C 0.94 -0.22 2.68
C 0.55 -1.12 -0.99
H -0.60 3.21 -2.14
C 0.21 0.09 -1.80
H 2.23 -0.25 0.97
N -0.11 1.29 -1.26
C 0.25 -0.92 0.47
H -1.80 -1.54 0.31
F -0.22 1.83 -4.66
C -0.12 1.43 -3.41
H -0.56 -0.30 4.21
C -1.32 -0.94 2.31
C -0.33 2.18 -2.29
H 1.61 -1.34 -1.13
C 1.23 -0.44 1.34
H 1.71 0.15 3.35
C -1.03 -1.17 0.97
H -2.32 -1.14 2.69
H -0.01 -1.96 -1.39
C -0.34 -0.47 3.17
SMILES: Fc1c[nH]c(Cc2ccccc2)n1

22
C7H12ClNO
C 1.07 -0.17 -0.68
C -1.03 0.25 -1.94
H -2.05 0.63 0.57
H -0.69 0.98 2.64
H 1.44 -1.58 0.92
C 1.69 -0.55 0.66
H -2.17 -0.39 -3.50
N -1.75 -0.67 -2.63
H 1.44 -0.84 -1.46
H 1.37 0.84 -0.96
Cl 1.90 -0.10 3.33
H -0.64 -0.71 2.13
H -0.77 -1.24 -0.42
H 2.78 -0.49 0.62
O -0.84 1.38 -2.36
C 1.17 0.36 1.76
C -0.97 0.69 0.51
H -1.93 -1.58 -2.27
C -0.34 0.31 1.85
H 1.50 1.38 1.58
C -0.45 -0.21 -0.62
H -0.72 1.72 0.25
SMILES: NC(=O)[C@@H]1CC[C@@H](Cl)CC1

14
C3H9NO
C -0.75 -0.17 -1.26
H -1.06 -0.08 1.31
H 0.94 1.23 2.03
N -0.50 0.42 -2.53
H 1.99 -0.12 1.60
H 0.83 -0.30 2.93
H -1.76 0.11 -0.92
C 0.99 0.15 1.94
H 0.42 0.16 -2.86
O 0.20 0.24 -0.29
H -0.72 -1.26 -1.36
H -0.01 -1.44 0.89
H -0.53 1.42 -2.46
C -0.05 -0.35 0.97
SMILES: CCOCN

27
C8H11F2N5O
H 1.39 2.01 -0.50
N 0.40 -2.39 -1.39
C -1.16 -0.81 -1.24
C -0.23 0.92 0.05
N -1.63 -1.66 -2.13
H 1.77 -2.73 1.10
H 1.33 -2.63 2.83
H -0.72 -3.37 -2.80
N -0.18 2.73 -1.56
C 1.59 -2.06 1.94
C 0.08 -1.25 -0.79
H -0.13 3.59 -1.02
F 0.81 1.97 1.87
H -1.94 1.23 -1.26
H -2.31 0.28 0.20
F -0.98 2.92 1.06
O -0.51 -0.98 2.29
H 2.51 -1.50 2.11
C 0.48 -1.11 1.60
H 0.24 2.89 -2.47
H 1.70 -0.14 0.12
H -1.03 1.21 2.08
C 0.65 -0.37 0.28
C -1.57 0.46 -0.58
N 0.54 1.67 -0.95
N -0.66 -2.58 -2.18
C -0.42 1.71 1.33
SMILES: CC(=O)[C@H]1c2n[nH]nc2C[C@@]1(NN)C(F)F